Conformers (calculated, gas phase, atoms numbered as in the SMILES, hydrogens last, from a machine-learned potential, ±0.004 eV)

C[S@@](=O)COC(=O)OCc1ccc(N)cc1

conformer: shape | ΔE (eV)
1: C1-S2-C4-O5 -50°; S2-C4-O5-C6 99°; C4-O5-C6-O7 6°; O5-C6-O8-C9 167°; C6-O8-C9-C10 -74° | 0.000
2: C1-S2-C4-O5 64°; S2-C4-O5-C6 90°; C4-O5-C6-O7 3°; O5-C6-O8-C9 -175°; C6-O8-C9-C10 83° | 0.010
3: C1-S2-C4-O5 69°; S2-C4-O5-C6 -107°; C4-O5-C6-O7 0°; O5-C6-O8-C9 175°; C6-O8-C9-C10 -81° | 0.034
4: C1-S2-C4-O5 168°; S2-C4-O5-C6 -83°; C4-O5-C6-O7 -2°; O5-C6-O8-C9 -175°; C6-O8-C9-C10 81° | 0.037
5: C1-S2-C4-O5 -50°; S2-C4-O5-C6 104°; C4-O5-C6-O7 0°; O5-C6-O8-C9 -175°; C6-O8-C9-C10 81° | 0.038

CSCOC(=O)OCC#N

1: C1-S2-C3-O4 71°; S2-C3-O4-C5 81°; C3-O4-C5-O6 7°; O4-C5-O7-C8 -179°; C5-O7-C8-C9 -179° | 0.000
2: C1-S2-C3-O4 -69°; S2-C3-O4-C5 -179°; C3-O4-C5-O6 2°; O4-C5-O7-C8 178°; C5-O7-C8-C9 -77° | 0.034
3: C1-S2-C3-O4 69°; S2-C3-O4-C5 178°; C3-O4-C5-O6 -1°; O4-C5-O7-C8 177°; C5-O7-C8-C9 -78° | 0.043
4: C1-S2-C3-O4 69°; S2-C3-O4-C5 177°; C3-O4-C5-O6 -1°; O4-C5-O7-C8 180°; C5-O7-C8-C9 176° | 0.056
5: C1-S2-C3-O4 -72°; S2-C3-O4-C5 176°; C3-O4-C5-O6 4°; O4-C5-O7-C8 1°; C5-O7-C8-C9 69° | 0.104

CSCOC(=O)OCC(C)C

1: C1-S2-C3-O4 70°; S2-C3-O4-C5 82°; C3-O4-C5-O6 8°; O4-C5-O7-C8 179°; C5-O7-C8-C9 -81° | 0.000
2: C1-S2-C3-O4 71°; S2-C3-O4-C5 83°; C3-O4-C5-O6 8°; O4-C5-O7-C8 -176°; C5-O7-C8-C9 106° | 0.028
3: C1-S2-C3-O4 -68°; S2-C3-O4-C5 -179°; C3-O4-C5-O6 2°; O4-C5-O7-C8 178°; C5-O7-C8-C9 -82° | 0.054
4: C1-S2-C3-O4 68°; S2-C3-O4-C5 178°; C3-O4-C5-O6 -1°; O4-C5-O7-C8 180°; C5-O7-C8-C9 177° | 0.056
5: C1-S2-C3-O4 67°; S2-C3-O4-C5 142°; C3-O4-C5-O6 0°; O4-C5-O7-C8 177°; C5-O7-C8-C9 -81° | 0.063